**Geometry of F[C@H](Cc1ccco1)[C@@H]1CO1, C8H9FO2 (calculated, isolated molecules, Å, at the energy minimum)**

Rotational constants (GHz): 2.965, 0.553, 0.519

20
F[C@H](Cc1ccco1)[C@@H]1CO1
F 0.497 -1.746 -0.598
O 0.922 1.835 0.054
C 0.827 0.762 0.891
C 1.944 0.665 1.653
H -0.376 -0.108 -1.378
C -1.826 -1.502 -0.680
C -0.411 -0.046 0.778
C 2.125 2.424 0.300
C -2.452 -1.656 -1.988
C -0.514 -0.792 -0.540
C 2.793 1.754 1.267
H -0.438 -0.771 1.593
H 2.140 -0.092 2.391
O -2.909 -0.659 -1.065
H -3.143 -2.471 -2.153
H 2.350 3.293 -0.288
H -1.945 -1.268 -2.862
H -2.060 -2.217 0.102
H -1.290 0.596 0.866
H 3.765 2.000 1.657